Reaction thermochemistry (calculated, isolated molecules, 298.15 K, from a machine-learned potential, ±0.03 eV):

reaction: type | ΔH (eV) | ΔG (eV)
C#CCN(C)C(=O)CSC + chlorine (ClCl) → C#CCN(C)C(=O)CSCCl + hydrogen chloride (Cl): chlorination of a saturated carbon | -1.130 | -1.076
C#CCN(C)C(=O)CSC + hydrogen peroxide (OO) → C#CCN(C)C(=O)CS(C)=O + water (O): oxidation of the sulfur atom with hydrogen peroxide | -2.317 | -2.228
COC(=O)c1cnccc1C=O + hydroxylamine (NO) → COC(=O)c1cnccc1C=NO + water (O): oxime formation | -0.636 | -0.577
COC(=O)c1cnccc1C=O + methane (C) → formaldehyde (C=O) + COC(=O)c1cnccc1C: exchange of groups with methane | 0.320 | 0.275